**Calculated bonds broken and formed (isolated molecules, 298.15 K, bond dissociation enthalpies in kcal/mol, from a machine-learned potential, ±0.6 kcal/mol)**

Clc1ccc(C2C=C(c3ccco3)C2)cc1 + [H][H] (hydrogen) → Clc1ccc(C2C=CC2)cc1 + c1ccoc1 (furan); broken C-C in Clc1ccc(C2C=C(c3ccco3)C2)cc1 129.7, H-H in [H][H] (hydrogen) 104.1; formed C-H in Clc1ccc(C2C=CC2)cc1 111.8, C-H in c1ccoc1 (furan) 119.9; ΔH 233.8 - 231.7 = 2.1 kcal/mol

FC(F)(F)C1=CC(Cl)C1 + Br (hydrogen bromide) → ClC1C=C(Br)C1 + FC(F)F (fluoroform); broken C-C in FC(F)(F)C1=CC(Cl)C1 110.0, Br-H in Br (hydrogen bromide) 87.2; formed C-Br in ClC1C=C(Br)C1 83.7, C-H in FC(F)F (fluoroform) 106.6; ΔH 197.2 - 190.3 = 6.9 kcal/mol